Calculated positions (Å), relaxed molecules. Atoms in the order of the SMILES, hydrogens last

atom,x (Å),y (Å),z (Å)
O1,-2.192,0.354,-1.075
C2,-2.119,-0.263,-0.041
O3,-3.193,-0.507,0.727
C4,-0.874,-0.900,0.515
C5,0.390,-0.180,0.187
C6,1.535,-0.041,0.936
C7,2.478,0.670,0.143
C8,1.875,0.940,-1.059
N9,0.614,0.408,-1.029
H10,-3.950,-0.114,0.273
H11,-0.865,-1.915,0.104
H12,-0.973,-1.003,1.593
H13,1.679,-0.417,1.934
H14,3.479,0.950,0.423
H15,2.230,1.471,-1.923
H16,-0.114,0.549,-1.707

Bonds of each atom but hydrogen, with their lengths:
O1: C2 1.206
C2: O1 1.206, O3 1.343, C4 1.505
O3: C2 1.343, H10 0.966
C4: C2 1.505, C5 1.491, H11 1.095, H12 1.087
C5: C4 1.491, C6 1.375, N9 1.369
C6: C5 1.375, C7 1.423, H13 1.076
C7: C6 1.423, C8 1.372, H14 1.076
C8: C7 1.372, N9 1.369, H15 1.074
N9: C5 1.369, C8 1.369, H16 1.005

Double bond: O1=C2
Aromatic bonds: C5:C6, C5:N9, C6:C7, C7:C8, C8:N9

SMILES: O=C(O)Cc1ccc[nH]1

---

atom,x (Å),y (Å),z (Å)
C1,3.198,-1.937,0.892
O2,2.475,-1.788,-0.329
C3,1.823,-0.609,-0.475
C4,1.048,-0.604,-1.770
C5,-0.418,-0.893,-1.547
C6,-1.399,-0.058,-2.073
C7,-2.750,-0.307,-1.852
C8,-3.115,-1.407,-1.091
Cl9,-4.792,-1.724,-0.798
C10,-2.156,-2.259,-0.559
C11,-0.813,-1.997,-0.792
N12,1.896,0.281,0.420
C13,1.158,1.521,0.274
C14,0.328,1.810,1.521
C15,-0.325,3.179,1.398
C16,-0.721,0.729,1.746
H17,3.637,-2.928,0.847
H18,3.969,-1.175,0.974
H19,2.530,-1.846,1.745
H20,1.485,-1.361,-2.419
H21,1.161,0.361,-2.263
H22,-1.110,0.806,-2.658
H23,-3.509,0.345,-2.259
H24,-2.462,-3.110,0.030
H25,-0.061,-2.653,-0.373
H26,0.490,1.531,-0.595
H27,1.884,2.328,0.140
H28,1.015,1.815,2.371
H29,-0.893,3.423,2.296
H30,-1.017,3.200,0.553
H31,0.417,3.964,1.243
H32,-1.410,0.681,0.899
H33,-1.304,0.937,2.642
H34,-0.260,-0.252,1.859

Bonds of each atom but hydrogen, with their lengths:
C1: O2 1.427, H17 1.085, H18 1.087, H19 1.087
O2: C1 1.427, C3 1.355
C3: O2 1.355, C4 1.509, N12 1.264
C4: C3 1.509, C5 1.511, H20 1.089, H21 1.090
C5: C4 1.511, C6 1.391, C11 1.395
C6: C5 1.391, C7 1.391, H22 1.083
C7: C6 1.391, C8 1.386, H23 1.080
C8: C7 1.386, Cl9 1.732, C10 1.389
Cl9: C8 1.732
C10: C8 1.389, C11 1.388, H24 1.079
C11: C5 1.395, C10 1.388, H25 1.082
N12: C3 1.264, C13 1.450
C13: N12 1.450, C14 1.526, H26 1.096, H27 1.094
C14: C13 1.526, C15 1.522, C16 1.523, H28 1.093
C15: C14 1.522, H29 1.090, H30 1.092, H31 1.091
C16: C14 1.523, H32 1.093, H33 1.089, H34 1.090

Double bond: C3=N12
Aromatic bonds: C5:C6, C5:C11, C6:C7, C7:C8, C8:C10, C10:C11

SMILES: CO/C(Cc1ccc(Cl)cc1)=N/CC(C)C

---

atom,x (Å),y (Å),z (Å)
C1,1.122,1.209,-2.150
C2,0.465,0.921,-1.180
C3,-0.391,0.608,-0.034
C4,-1.730,1.330,-0.193
O5,-1.589,2.731,-0.284
C6,-0.609,-0.901,0.119
C7,0.674,-1.707,0.287
C8,1.485,-1.312,1.512
H9,1.719,1.452,-2.994
H10,0.089,1.003,0.864
H11,-2.251,0.927,-1.067
H12,-2.342,1.142,0.688
H13,-1.016,2.915,-1.034
H14,-1.154,-1.262,-0.755
H15,-1.254,-1.058,0.989
H16,1.286,-1.595,-0.610
H17,0.407,-2.764,0.353
H18,0.876,-1.354,2.416
H19,1.882,-0.301,1.422
H20,2.333,-1.982,1.651

Bonds of each atom but hydrogen, with their lengths:
C1: C2 1.206, H9 1.062
C2: C1 1.206, C3 1.464
C3: C2 1.464, C4 1.530, C6 1.532, H10 1.092
C4: C3 1.530, O5 1.411, H11 1.094, H12 1.089
O5: C4 1.411, H13 0.962
C6: C3 1.532, C7 1.524, H14 1.091, H15 1.094
C7: C6 1.524, C8 1.521, H16 1.092, H17 1.092
C8: C7 1.521, H18 1.091, H19 1.090, H20 1.090

Triple bond: C1#C2

SMILES: C#C[C@@H](CO)CCC